# Bond strengths (computed, isolated molecules, 298.15 K, ±1.9 kJ/mol)

## BrCCC(Br)Br

| bond | radicals formed | bond dissociation enthalpy (kJ/mol) |
| --- | --- | --- |
| C-Br | Br[CH]CCBr + [Br] | 277 |
| C-Br | [Br] + [CH2]CC(Br)Br | 299 |
| C-C | [CH2]CBr + Br[CH]Br | 363 |
| C-C | [CH2]Br + [CH2]C(Br)Br | 373 |
| C-H | BrCC[C](Br)Br + [H] | 403 |
| C-H | BrC[CH]C(Br)Br + [H] | 408 |
| C-H | Br[CH]CC(Br)Br + [H] | 414 |

## C=CC1CCOCC1

| bond | radicals formed | bond dissociation enthalpy (kJ/mol) |
| --- | --- | --- |
| C-H | C=C[C]1CCOCC1 + [H] | 350 |
| C-H | C=CC1C[CH]OCC1 + [H] | 408 |
| C-C | [CH]=C + [CH]1CCOCC1 | 418 |
| C-H | C=CC1[CH]COCC1 + [H] | 422 |
| C-H | C=[C]C1CCOCC1 + [H] | 452 |
| C-H | [CH]=CC1CCOCC1 + [H] | 465 |

## COCC1CC1OC

| bond | radicals formed | bond dissociation enthalpy (kJ/mol) |
| --- | --- | --- |
| C-O | COCC1CC1[O] + [CH3] | 299 |
| C-O | C[O] + [CH2]C1CC1OC | 346 |
| C-O | [CH3] + COC1CC1C[O] | 349 |
| C-H | CO[CH]C1CC1OC + [H] | 390 |
| C-O | COCC1[CH]C1 + C[O] | 396 |
| C-C | [CH2]OC + COC1[CH]C1 | 401 |
| C-H | [CH2]OCC1CC1OC + [H] | 402 |
| C-H | [CH2]OC1CC1COC + [H] | 405 |
| C-H | COCC1C[C]1OC + [H] | 431 |
| C-H | COC[C]1CC1OC + [H] | 448 |
| C-H | COCC1[CH]C1OC + [H] | 455 |